Heats of reaction (computed, gas phase, 298.15 K, from a machine-learned potential, ±0.8 kcal/mol):

reaction: type; heat of reaction (kcal/mol); ΔG (kcal/mol); log10 K
O=C(CCl)N(B(OCCO)OC(F)F)C1CNCC1F + C → CCOB(OC(F)F)N(C(=O)CCl)C1CNCC1F + CO: exchange of groups with methane; 6.8; 4.0; -3.0
O=C(CCl)N(B(OCCO)OC(F)F)C1CNCC1F + O → O=C(CO)N(B(OCCO)OC(F)F)C1CNCC1F + Cl: exchange of chlorine for hydroxyl; 4.3; 4.4; -3.2
O=C(CCl)N(B(OCCO)OC(F)F)C1CNCC1F + ClCl → O=C(CCl)N(B(OCCO)OC(F)F)C1C(F)CNC1Cl + Cl: chlorination of a saturated carbon; -33.4; -34.0; 24.9
O=C(CCl)N(B(OCCO)OC(F)F)C1CNCC1F + C → CCCl + O=CN(B(OCCO)OC(F)F)C1CNCC1F: exchange of groups with methane; 4.4; 0.5; -0.4
CCC(=S)CC(=O)O + CN → CCC(=S)CC(=O)NC + O: condensation of the acid with methylamine; -8.1; -7.1; 5.2
CCC(=S)CC(=O)O + C → CCC + O=C(O)CC=S: exchange of groups with methane; 8.4; 6.5; -4.8
CCC(=S)CC(=O)O + ClCl → CC(Cl)C(=S)CC(=O)O + Cl: chlorination of a saturated carbon; -28.9; -27.8; 20.4
CCC(=S)CC(=O)O + ClCl → CCC(=S)C(Cl)C(=O)O + Cl: chlorination of a saturated carbon; -22.8; -21.9; 16.1